## Calculated reaction enthalpies from bond strengths (gas phase, 298.15 K, bond dissociation enthalpies in kJ/mol, from a machine-learned potential, ±1.8 kJ/mol)

CCC(=S)CBr + O (water) → CC(O)C(=S)CBr + [H][H] (hydrogen)
Broken: C-H in CCC(=S)CBr 334, O-H in O (water) 496
Formed: C-O in CC(O)C(=S)CBr 322, H-H in [H][H] (hydrogen) 435
ΔH = 830 - 757 = 73 kJ/mol